**Electron affinities of radicals, computed (gas phase, 298.15 K, ±0.6 kcal/mol)**

radical: anion, electron affinity (kcal/mol)
- O=C(O)CN[C](OC(F)(F)F)C(=O)O: O=C(O)CN[C-](OC(F)(F)F)C(=O)O, 54.2
- O=C(O)[CH]NC(OC(F)(F)F)C(=O)O: O=C(O)[CH-]NC(OC(F)(F)F)C(=O)O, 60.0
- [O]C(=O)CNC(OC(F)(F)F)C(=O)O: O=C([O-])CNC(OC(F)(F)F)C(=O)O, 99.7